Conformers, computed (gas phase, atoms numbered as in the SMILES, hydrogens last, machine-learned potential, ±0.1 kcal/mol)

C[S@](=O)C[N+](=O)[O-]

| conformer | shape | ΔE (kcal/mol) |
| --- | --- | --- |
| 1 | C1-S2-C4-N5 -68°; S2-C4-N5-O6 -77° | 0.00 |
| 2 | C1-S2-C4-N5 60°; S2-C4-N5-O6 -86° | 0.32 |
| 3 | C1-S2-C4-N5 178°; S2-C4-N5-O6 -124° | 1.16 |

C#CC1(C)CCCCC1

| conformer | shape | ΔE (kcal/mol) |
| --- | --- | --- |
| 1 | C2 on C3 axial; C4 on C3 equatorial | 0.00 |
| 2 | C2 on C3 equatorial; C4 on C3 axial | 1.67 |
| 3 | differs in other angles | 6.34 |
| 4 | differs in other angles | 6.71 |

C=C(C)COC(=O)OCCC#N

| conformer | shape | ΔE (kcal/mol) |
| --- | --- | --- |
| 1 | C1-C2-C4-O5 117°; C2-C4-O5-C6 -86°; C4-O5-C6-O7 -6°; O5-C6-O8-C9 178°; C6-O8-C9-C10 79° | 0.00 |
| 2 | C1-C2-C4-O5 118°; C2-C4-O5-C6 -84°; C4-O5-C6-O7 -7°; O5-C6-O8-C9 -180°; C6-O8-C9-C10 76° | 0.04 |
| 3 | C1-C2-C4-O5 123°; C2-C4-O5-C6 178°; C4-O5-C6-O7 0°; O5-C6-O8-C9 -180°; C6-O8-C9-C10 79° | 0.07 |
| 4 | C1-C2-C4-O5 -124°; C2-C4-O5-C6 -178°; C4-O5-C6-O7 -1°; O5-C6-O8-C9 179°; C6-O8-C9-C10 76° | 0.20 |
| 5 | C1-C2-C4-O5 0°; C2-C4-O5-C6 -180°; C4-O5-C6-O7 -1°; O5-C6-O8-C9 -179°; C6-O8-C9-C10 -80° | 0.31 |

O=C(NCO[C@]12CCCN[C@H]1CCC2)[C@@]12CCO[C@@H]1SCSC2

| conformer | shape | ΔE (kcal/mol) |
| --- | --- | --- |
| 1 | O1-C2-N3-C4 1°; C2-N3-C4-O5 -117°; N3-C4-O5-C6 88°; C4-O5-C6-C7 55°; O1-C2-C15-C16 -45°; O5 on C6 equatorial; C14 on C6 axial; C12 on C11 equatorial; C2 on C15 axial; C16 on C15 equatorial; O18 on C19 axial | 0.00 |
| 2 | O1-C2-N3-C4 0°; C2-N3-C4-O5 -113°; N3-C4-O5-C6 89°; C4-O5-C6-C7 -75°; O1-C2-C15-C16 8° | 3.50 |
| 3 | O1-C2-N3-C4 -14°; C2-N3-C4-O5 -80°; N3-C4-O5-C6 176°; C4-O5-C6-C7 -63°; O1-C2-C15-C16 103°; hydrogen bond N3-H···O18 2.06 Å | 3.83 |
| 4 | O1-C2-N3-C4 5°; C2-N3-C4-O5 150°; N3-C4-O5-C6 -166°; C4-O5-C6-C7 -53°; O1-C2-C15-C16 4° | 4.55 |
| 5 | O1-C2-N3-C4 13°; C2-N3-C4-O5 91°; N3-C4-O5-C6 163°; C4-O5-C6-C7 -173°; O1-C2-C15-C16 107°; hydrogen bond N3-H···O18 2.05 Å | 6.35 |

O=C(NCO[C@]12CCCN[C@@H]1CCC2)[C@]12CCO[C@H]1SCSC2

| conformer | shape | ΔE (kcal/mol) |
| --- | --- | --- |
| 1 | O1-C2-N3-C4 -3°; C2-N3-C4-O5 -81°; N3-C4-O5-C6 -82°; C4-O5-C6-C7 -64°; O1-C2-C15-C16 22°; O5 on C6 axial; C14 on C6 equatorial; C12 on C11 equatorial; C2 on C15 axial; C16 on C15 equatorial; O18 on C19 axial | 0.00 |
| 2 | O1-C2-N3-C4 -1°; C2-N3-C4-O5 -108°; N3-C4-O5-C6 83°; C4-O5-C6-C7 -79°; O1-C2-C15-C16 -13° | 1.03 |
| 3 | O1-C2-N3-C4 23°; C2-N3-C4-O5 81°; N3-C4-O5-C6 -144°; C4-O5-C6-C7 -60°; O1-C2-C15-C16 -1° | 1.80 |
| 4 | O1-C2-N3-C4 -13°; C2-N3-C4-O5 -88°; N3-C4-O5-C6 141°; C4-O5-C6-C7 -74°; O1-C2-C15-C16 -108°; O5 on C6 axial; C14 on C6 equatorial; C12 on C11 equatorial; C2 on C15 equatorial; C16 on C15 axial; O18 on C19 equatorial; hydrogen bond N3-H···O18 1.95 Å | 2.36 |
| 5 | O1-C2-N3-C4 3°; C2-N3-C4-O5 104°; N3-C4-O5-C6 -83°; C4-O5-C6-C7 -50°; O1-C2-C15-C16 -1° | 3.11 |

O=C(NCO[C@]12CCCN[C@@H]1CCC2)[C@]12CCO[C@@H]1SCSC2

| conformer | shape | ΔE (kcal/mol) |
| --- | --- | --- |
| 1 | O1-C2-N3-C4 1°; C2-N3-C4-O5 -108°; N3-C4-O5-C6 79°; C4-O5-C6-C7 -87°; O1-C2-C15-C16 -91°; O5 on C6 axial; C14 on C6 equatorial; C12 on C11 equatorial; C2 on C15 axial; C16 on C15 equatorial; O18 on C19 equatorial; hydrogen bond N3-H···O18 2.11 Å | 0.00 |
| 2 | O1-C2-N3-C4 -25°; C2-N3-C4-O5 -75°; N3-C4-O5-C6 174°; C4-O5-C6-C7 -60°; O1-C2-C15-C16 -94°; O5 on C6 axial; C14 on C6 equatorial; C12 on C11 equatorial; C2 on C15 axial; C16 on C15 equatorial; O18 on C19 equatorial; hydrogen bond N3-H···O18 2.13 Å | 0.14 |
| 3 | O1-C2-N3-C4 -16°; C2-N3-C4-O5 -76°; N3-C4-O5-C6 162°; C4-O5-C6-C7 -76°; O1-C2-C15-C16 -97°; hydrogen bond N3-H···O18 2.08 Å | 2.24 |
| 4 | O1-C2-N3-C4 -1°; C2-N3-C4-O5 -108°; N3-C4-O5-C6 130°; C4-O5-C6-C7 -73°; O1-C2-C15-C16 -113°; hydrogen bond N3-H···O18 2.03 Å | 6.55 |